Bond lengths and angles, calculated (gas phase, atoms numbered as in the SMILES, hydrogens last)

O=C(c1ccns1)n1nc2cccc(OC(F)(F)F)c2n1:

{"bond": "O1=C2", "length_angstrom": 1.196}
{"bond": "C2-C3", "length_angstrom": 1.472}
{"bond": "C3:C4", "length_angstrom": 1.378}
{"bond": "C4:C5", "length_angstrom": 1.407}
{"bond": "C5:N6", "length_angstrom": 1.323}
{"bond": "N6:S7", "length_angstrom": 1.633}
{"bond": "C2-N8", "length_angstrom": 1.440}
{"bond": "N8:N9", "length_angstrom": 1.327}
{"bond": "N9:C10", "length_angstrom": 1.340}
{"bond": "C10:C11", "length_angstrom": 1.416}
{"bond": "C11:C12", "length_angstrom": 1.367}
{"bond": "C12:C13", "length_angstrom": 1.431}
{"bond": "C13:C14", "length_angstrom": 1.362}
{"bond": "C14-O15", "length_angstrom": 1.388}
{"bond": "O15-C16", "length_angstrom": 1.354}
{"bond": "C16-F17", "length_angstrom": 1.316}
{"bond": "C16-F18", "length_angstrom": 1.333}
{"bond": "C16-F19", "length_angstrom": 1.330}
{"bond": "C14:C20", "length_angstrom": 1.415}
{"bond": "C20:N21", "length_angstrom": 1.335}
{"bond": "S7:C3", "length_angstrom": 1.714}
{"bond": "N21:N8", "length_angstrom": 1.332}
{"bond": "C20:C10", "length_angstrom": 1.419}
{"bond": "C4-H22", "length_angstrom": 1.078}
{"bond": "C5-H23", "length_angstrom": 1.080}
{"bond": "C11-H24", "length_angstrom": 1.079}
{"bond": "C12-H25", "length_angstrom": 1.080}
{"bond": "C13-H26", "length_angstrom": 1.080}

{"angle": "O1-C2-C3", "value_degrees": 124.1}
{"angle": "O1-C2-N8", "value_degrees": 119.4}
{"angle": "C3-C2-N8", "value_degrees": 116.5}
{"angle": "C2-C3-C4", "value_degrees": 120.7}
{"angle": "C2-C3-S7", "value_degrees": 130.8}
{"angle": "C4-C3-S7", "value_degrees": 108.5}
{"angle": "C3-C4-C5", "value_degrees": 110.4}
{"angle": "C4-C5-N6", "value_degrees": 115.8}
{"angle": "C5-N6-S7", "value_degrees": 110.4}
{"angle": "N6-S7-C3", "value_degrees": 94.8}
{"angle": "C2-N8-N9", "value_degrees": 121.5}
{"angle": "C2-N8-N21", "value_degrees": 120.9}
{"angle": "N9-N8-N21", "value_degrees": 117.6}
{"angle": "N8-N9-C10", "value_degrees": 102.5}

C=Cc1cc(CCl)on1:

{"bond": "C1=C2", "length_angstrom": 1.334}
{"bond": "C2-C3", "length_angstrom": 1.456}
{"bond": "C3:C4", "length_angstrom": 1.428}
{"bond": "C4:C5", "length_angstrom": 1.350}
{"bond": "C5-C6", "length_angstrom": 1.486}
{"bond": "C6-Cl7", "length_angstrom": 1.773}
{"bond": "C5:O8", "length_angstrom": 1.346}
{"bond": "O8:N9", "length_angstrom": 1.393}
{"bond": "N9:C3", "length_angstrom": 1.313}
{"bond": "C1-H10", "length_angstrom": 1.081}
{"bond": "C1-H11", "length_angstrom": 1.079}
{"bond": "C2-H12", "length_angstrom": 1.081}
{"bond": "C4-H13", "length_angstrom": 1.073}
{"bond": "C6-H14", "length_angstrom": 1.087}
{"bond": "C6-H15", "length_angstrom": 1.087}

{"angle": "C1-C2-C3", "value_degrees": 123.7}
{"angle": "C2-C3-C4", "value_degrees": 129.6}
{"angle": "C2-C3-N9", "value_degrees": 119.0}
{"angle": "C4-C3-N9", "value_degrees": 111.5}
{"angle": "C3-C4-C5", "value_degrees": 103.5}
{"angle": "C4-C5-C6", "value_degrees": 134.6}
{"angle": "C4-C5-O8", "value_degrees": 110.6}
{"angle": "C6-C5-O8", "value_degrees": 114.8}
{"angle": "C5-C6-Cl7", "value_degrees": 111.1}
{"angle": "C5-O8-N9", "value_degrees": 108.6}
{"angle": "O8-N9-C3", "value_degrees": 105.9}

CO[C@@](O)(CCN)OC(C)=O:

{"bond": "C1-O2", "length_angstrom": 1.422}
{"bond": "O2-C3", "length_angstrom": 1.386}
{"bond": "C3-O4", "length_angstrom": 1.372}
{"bond": "C3-C5", "length_angstrom": 1.523}
{"bond": "C5-C6", "length_angstrom": 1.521}
{"bond": "C6-N7", "length_angstrom": 1.471}
{"bond": "C3-O8", "length_angstrom": 1.448}
{"bond": "O8-C9", "length_angstrom": 1.349}
{"bond": "C9-C10", "length_angstrom": 1.501}
{"bond": "C9=O11", "length_angstrom": 1.203}
{"bond": "C1-H12", "length_angstrom": 1.088}
{"bond": "C1-H13", "length_angstrom": 1.085}
{"bond": "C1-H14", "length_angstrom": 1.089}
{"bond": "O4-H15", "length_angstrom": 0.980}
{"bond": "C5-H16", "length_angstrom": 1.088}
{"bond": "C5-H17", "length_angstrom": 1.088}
{"bond": "C6-H18", "length_angstrom": 1.089}
{"bond": "C6-H19", "length_angstrom": 1.092}
{"bond": "N7-H20", "length_angstrom": 1.010}
{"bond": "N7-H21", "length_angstrom": 1.012}
{"bond": "C10-H22", "length_angstrom": 1.084}
{"bond": "C10-H23", "length_angstrom": 1.089}
{"bond": "C10-H24", "length_angstrom": 1.087}

{"angle": "C1-O2-C3", "value_degrees": 114.9}
{"angle": "O2-C3-O4", "value_degrees": 112.2}
{"angle": "O2-C3-C5", "value_degrees": 106.2}
{"angle": "O2-C3-O8", "value_degrees": 104.4}
{"angle": "O4-C3-C5", "value_degrees": 115.1}
{"angle": "O4-C3-O8", "value_degrees": 107.4}
{"angle": "C5-C3-O8", "value_degrees": 111.0}
{"angle": "C3-C5-C6", "value_degrees": 112.2}
{"angle": "C5-C6-N7", "value_degrees": 109.2}
{"angle": "C3-O8-C9", "value_degrees": 119.5}
{"angle": "O8-C9-C10", "value_degrees": 109.9}
{"angle": "O8-C9-O11", "value_degrees": 125.2}
{"angle": "C10-C9-O11", "value_degrees": 124.8}